## Vibrations (computed, gas phase, harmonic)

### CC(C)N1CCO[C@@H](CN)C1, C8H18N2O

Vibrational wavenumbers, cm⁻¹: 59, 86, 130, 138, 172, 224, 240, 249, 278, 286, 318, 351, 385, 430, 469, 490, 517, 534, 634, 794, 810, 881, 893, 906, 925, 942, 954, 992, 1028, 1054, 1094, 1111, 1118, 1136, 1152, 1165, 1170, 1217, 1220, 1236, 1256, 1298, 1311, 1335, 1359, 1368, 1382, 1399, 1401, 1403, 1413, 1418, 1425, 1434, 1483, 1488, 1492, 1496, 1500, 1502, 1509, 1519, 1670, 2942, 2947, 2974, 3008, 3030, 3037, 3040, 3044, 3071, 3085, 3094, 3109, 3109, 3115, 3118, 3129, 3497, 3580
Zero-point energy: 166.7 kcal/mol
Entropy at 298.15 K (vibrations below 60 cm^-1 counted as 60): 444.6 J/(mol K)
Rotational constants (GHz): 1.964, 0.635, 0.547

### N#Cc1cccc(/N=N/[C@@H]2CCON2)c1, C10H10N4O

Vibrational wavenumbers, cm⁻¹: 18, 50, 63, 87, 102, 148, 164, 257, 283, 300, 380, 391, 441, 460, 504, 532, 563, 622, 636, 675, 698, 746, 786, 819, 877, 883, 919, 927, 950, 954, 970, 984, 1010, 1016, 1028, 1073, 1095, 1106, 1154, 1177, 1185, 1241, 1250, 1258, 1302, 1309, 1310, 1340, 1364, 1382, 1457, 1465, 1492, 1513, 1518, 1575, 1627, 1655, 2283, 3008, 3078, 3083, 3134, 3144, 3198, 3211, 3214, 3221, 3427
Zero-point energy: 121.6 kcal/mol
Entropy at 298.15 K (vibrations below 60 cm^-1 counted as 60): 476.9 J/(mol K)
Rotational constants (GHz): 1.922, 0.232, 0.217

### CNc1cc(C#C/N=C/[C@@H]2CC[C@@H](C)CCSC2)cc2c1NCC2, C20H27N3S

Vibrational wavenumbers, cm⁻¹: 7, 18, 21, 44, 59, 89, 100, 110, 120, 135, 159, 176, 187, 196, 204, 220, 222, 237, 243, 263, 291, 295, 324, 329, 355, 372, 398, 418, 422, 445, 455, 498, 513, 517, 526, 542, 560, 598, 620, 630, 651, 659, 696, 724, 731, 742, 768, 814, 834, 841, 875, 877, 882, 893, 899, 908, 920, 952, 958, 958, 992, 1000, 1014, 1043, 1058, 1072, 1075, 1087, 1096, 1111, 1117, 1128, 1155, 1172, 1176, 1184, 1191, 1213, 1215, 1217, 1226, 1247, 1271, 1280, 1282, 1291, 1306, 1317, 1320, 1321, 1331, 1340, 1353, 1369, 1375, 1383, 1396, 1405, 1414, 1419, 1437, 1458, 1460, 1467, 1473, 1485, 1489, 1496, 1502, 1502, 1503, 1508, 1516, 1524, 1531, 1544, 1647, 1656, 1670, 2261, 2972, 3001, 3015, 3016, 3025, 3030, 3036, 3041, 3043, 3048, 3054, 3066, 3075, 3086, 3090, 3096, 3101, 3106, 3107, 3109, 3113, 3115, 3137, 3197, 3211, 3540, 3557
Zero-point energy: 275.3 kcal/mol
Entropy at 298.15 K (vibrations below 60 cm^-1 counted as 60): 677.3 J/(mol K)
Rotational constants (GHz): 0.516, 0.061, 0.057

### CNc1cc(C#C/N=C\[C@@H]2CC[C@@H](C)CCSC2)cc2c1NCC2, C20H27N3S

Vibrational wavenumbers, cm⁻¹: 11, 19, 37, 50, 56, 86, 90, 100, 124, 147, 171, 180, 189, 205, 219, 224, 248, 255, 266, 280, 300, 311, 317, 335, 344, 356, 390, 411, 415, 434, 455, 495, 501, 514, 527, 529, 574, 600, 621, 656, 675, 683, 703, 732, 749, 761, 765, 818, 828, 842, 878, 881, 889, 898, 903, 907, 912, 937, 958, 971, 992, 1009, 1033, 1052, 1054, 1058, 1086, 1090, 1099, 1108, 1116, 1138, 1154, 1158, 1171, 1176, 1191, 1210, 1217, 1224, 1245, 1265, 1270, 1274, 1285, 1300, 1313, 1318, 1321, 1321, 1341, 1349, 1354, 1361, 1377, 1394, 1399, 1410, 1417, 1421, 1438, 1459, 1464, 1472, 1478, 1481, 1489, 1492, 1495, 1500, 1503, 1506, 1509, 1523, 1529, 1542, 1634, 1651, 1658, 2246, 3000, 3001, 3004, 3015, 3022, 3025, 3028, 3040, 3044, 3050, 3051, 3056, 3063, 3069, 3082, 3098, 3099, 3102, 3108, 3109, 3116, 3122, 3134, 3196, 3200, 3541, 3554
Zero-point energy: 275.6 kcal/mol
Entropy at 298.15 K (vibrations below 60 cm^-1 counted as 60): 670.5 J/(mol K)
Rotational constants (GHz): 0.429, 0.106, 0.088